**Computed electron affinities of radicals (isolated molecules, 298.15 K, ±0.02 eV)**

| radical | anion | electron affinity (eV) |
| --- | --- | --- |
| C#CN1CCN([S])CC1 | C#CN1CCN([S-])CC1 | 1.611 |
| C#CN1CCN(NC([CH2])=O)CC1 | C#CN1CCN(NC([CH2-])=O)CC1 | 1.849 |
| C#CN1CCN(OC([CH2])=O)CC1 | C#CN1CCN(OC([CH2-])=O)CC1 | 1.991 |
| C#CN1CCN([N]C(C)=O)CC1 | C#CN1CCN([N-]C(C)=O)CC1 | 2.069 |
| [C]#CN1CCN(SC)CC1 | [C-]#CN1CCN(SC)CC1 | 2.114 |
| [C]#CN1CCN(S)CC1 | [C-]#CN1CCN(S)CC1 | 2.196 |
| [C]#CN1CCN(OC(C)=O)CC1 | [C-]#CN1CCN(OC(C)=O)CC1 | 2.261 |
| [C]#CN1CCN(NC(C)=O)CC1 | [C-]#CN1CCN(NC(C)=O)CC1 | 2.369 |
| C=CN1CCN(C([O])=O)CC1 | C=CN1CCN(C(=O)[O-])CC1 | 3.528 |